## Computed conformers (isolated molecules, atoms numbered as in the SMILES, hydrogens last, ±0.1 kcal/mol)

### NC(=O)/C=C/C(=O)CCCO

conformer: shape | energy above the lowest (kcal/mol)
1: H12-N1-C2-O3 3°; N1-C2-C4-C5 179°; C4-C5-C6-O7 -3°; C5-C6-C8-C9 -179°; C6-C8-C9-C10 83°; hydrogen bond O11-H···O7 2.12 Å | 0.00
2: H12-N1-C2-O3 -1°; N1-C2-C4-C5 180°; C4-C5-C6-O7 2°; C5-C6-C8-C9 -88°; C6-C8-C9-C10 -51°; hydrogen bond O11-H···O7 2.17 Å | 0.41
3: H12-N1-C2-O3 180°; N1-C2-C4-C5 179°; C4-C5-C6-O7 0°; C5-C6-C8-C9 173°; C6-C8-C9-C10 69°; hydrogen bond O11-H···O7 1.88 Å | 0.48
4: H12-N1-C2-O3 -1°; N1-C2-C4-C5 -180°; C4-C5-C6-O7 -1°; C5-C6-C8-C9 179°; C6-C8-C9-C10 178° | 1.01
5: H12-N1-C2-O3 0°; N1-C2-C4-C5 179°; C4-C5-C6-O7 175°; C5-C6-C8-C9 90°; C6-C8-C9-C10 51°; hydrogen bond O11-H···O7 2.16 Å | 1.14

### NC(=O)/C=C\C(=O)CCCO

1: H12-N1-C2-O3 -1°; N1-C2-C4-C5 179°; C4-C5-C6-O7 104°; C5-C6-C8-C9 170°; C6-C8-C9-C10 -68°; hydrogen bond O11-H···O3 1.95 Å | 0.00
2: H12-N1-C2-O3 -160°; N1-C2-C4-C5 -59°; C4-C5-C6-O7 56°; C5-C6-C8-C9 55°; C6-C8-C9-C10 68°; hydrogen bond N1-H···O7 2.05 Å | 1.43
3: H12-N1-C2-O3 176°; N1-C2-C4-C5 27°; C4-C5-C6-O7 -31°; C5-C6-C8-C9 -86°; C6-C8-C9-C10 -52°; hydrogen bond N1-H···O7 1.85 Å; hydrogen bond O11-H···O7 2.23 Å | 2.02
4: H12-N1-C2-O3 172°; N1-C2-C4-C5 22°; C4-C5-C6-O7 -19°; C5-C6-C8-C9 89°; C6-C8-C9-C10 53°; hydrogen bond N1-H···O7 1.82 Å; hydrogen bond O11-H···O7 2.22 Å | 2.06
5: H12-N1-C2-O3 -1°; N1-C2-C4-C5 -5°; C4-C5-C6-O7 5°; C5-C6-C8-C9 179°; C6-C8-C9-C10 -176°; hydrogen bond N1-H···O7 1.79 Å | 2.23

### C1CCC(O[C@@H]2N[C@@H]3NCC[C@@H]3[C@H]2NC[C@@H]2CCCO2)C1

1: C3-C4-O5-C6 -174°; C4-O5-C6-N7 -92°; C12-C13-N14-C15 -71°; C13-N14-C15-C16 -174°; N14-C15-C16-C17 180° | 0.00
2: C3-C4-O5-C6 179°; C4-O5-C6-N7 -66°; C12-C13-N14-C15 -176°; C13-N14-C15-C16 58°; N14-C15-C16-C17 172° | 1.34
3: C3-C4-O5-C6 103°; C4-O5-C6-N7 61°; C12-C13-N14-C15 -74°; C13-N14-C15-C16 -178°; N14-C15-C16-C17 -63° | 2.10
4: C3-C4-O5-C6 83°; C4-O5-C6-N7 -78°; C12-C13-N14-C15 -178°; C13-N14-C15-C16 178°; N14-C15-C16-C17 -179° | 2.13
5: C3-C4-O5-C6 -176°; C4-O5-C6-N7 -96°; C12-C13-N14-C15 180°; C13-N14-C15-C16 168°; N14-C15-C16-C17 -66° | 2.35

### C1CCC(O[C@@H]2N[C@@H]3NCC[C@@H]3[C@H]2NC[C@H]2CCCO2)C1

1: C3-C4-O5-C6 -154°; C4-O5-C6-N7 -71°; C12-C13-N14-C15 -173°; C13-N14-C15-C16 176°; N14-C15-C16-C17 -56° | 0.00
2: C3-C4-O5-C6 84°; C4-O5-C6-N7 -159°; C12-C13-N14-C15 -172°; C13-N14-C15-C16 179°; N14-C15-C16-C17 74° | 2.17
3: C3-C4-O5-C6 166°; C4-O5-C6-N7 -74°; C12-C13-N14-C15 170°; C13-N14-C15-C16 69°; N14-C15-C16-C17 66° | 2.73
4: C3-C4-O5-C6 -78°; C4-O5-C6-N7 -75°; C12-C13-N14-C15 -70°; C13-N14-C15-C16 -73°; N14-C15-C16-C17 -49° | 2.97
5: C3-C4-O5-C6 -64°; C4-O5-C6-N7 -89°; C12-C13-N14-C15 -64°; C13-N14-C15-C16 -62°; N14-C15-C16-C17 -170° | 4.57

### C1CCC(O[C@@H]2N[C@@H]3NCC[C@H]3[C@@H]2NC[C@@H]2CCCO2)C1

1: C3-C4-O5-C6 -167°; C4-O5-C6-N7 -82°; C12-C13-N14-C15 178°; C13-N14-C15-C16 -179°; N14-C15-C16-C17 60° | 0.00
2: C3-C4-O5-C6 -157°; C4-O5-C6-N7 -74°; C12-C13-N14-C15 -180°; C13-N14-C15-C16 180°; N14-C15-C16-C17 -64° | 0.48
3: C3-C4-O5-C6 94°; C4-O5-C6-N7 -65°; C12-C13-N14-C15 178°; C13-N14-C15-C16 -180°; N14-C15-C16-C17 61° | 1.59
4: C3-C4-O5-C6 -168°; C4-O5-C6-N7 -83°; C12-C13-N14-C15 -180°; C13-N14-C15-C16 -82°; N14-C15-C16-C17 -64° | 1.99

### C1CCC(O[C@@H]2N[C@@H]3NCC[C@H]3[C@H]2NC[C@@H]2CCCO2)C1

1: C3-C4-O5-C6 143°; C4-O5-C6-N7 55°; C12-C13-N14-C15 -85°; C13-N14-C15-C16 -174°; N14-C15-C16-C17 175° | 0.00
2: C3-C4-O5-C6 -152°; C4-O5-C6-N7 -64°; C12-C13-N14-C15 -88°; C13-N14-C15-C16 176°; N14-C15-C16-C17 -66° | 0.06
3: C3-C4-O5-C6 87°; C4-O5-C6-N7 -71°; C12-C13-N14-C15 -84°; C13-N14-C15-C16 175°; N14-C15-C16-C17 -70° | 0.63
4: C3-C4-O5-C6 93°; C4-O5-C6-N7 52°; C12-C13-N14-C15 -86°; C13-N14-C15-C16 176°; N14-C15-C16-C17 -71° | 1.07
5: C3-C4-O5-C6 -178°; C4-O5-C6-N7 -134°; C12-C13-N14-C15 -82°; C13-N14-C15-C16 173°; N14-C15-C16-C17 61° | 1.69